**Computed geometry and vibrations (gas phase, Å, at the energy minimum)**

**COC(=O)CC(=N)OCC#N, C6H8N2O3**

Vibrational wavenumbers, cm⁻¹: 8, 37, 81, 87, 149, 153, 167, 173, 277, 309, 354, 356, 385, 497, 540, 637, 673, 752, 920, 929, 931, 993, 996, 1025, 1035, 1054, 1142, 1186, 1210, 1232, 1235, 1262, 1356, 1391, 1441, 1453, 1484, 1498, 1499, 1508, 1727, 1801, 2310, 3070, 3072, 3078, 3110, 3123, 3156, 3189, 3510
Zero-point energy: 3.940 eV
Entropy at 298.15 K (vibrations below 60 cm^-1 counted as 60): 452.1 J/(mol K)
Rotational constants (GHz): 4.080, 0.401, 0.368

19
COC(=O)CC(=N)OCC#N C6H8N2O3
O 0.392 -1.891 0.785
C 0.593 -4.084 1.520
H -0.734 4.097 -0.534
C 0.488 0.358 0.234
H -0.280 -3.518 -0.309
H 0.984 4.577 -0.630
O -1.092 1.592 -1.139
H -1.674 -0.365 -1.003
H 0.572 0.598 1.294
N -1.327 -1.203 -0.545
C 0.252 3.826 -0.900
N 1.214 -4.835 2.140
C -0.084 1.556 -0.477
H 0.212 3.695 -1.977
H -1.237 -3.130 1.117
O 0.699 2.617 -0.269
C -0.269 -0.932 0.084
H 1.512 0.211 -0.112
C -0.223 -3.170 0.721

**COC(=O)CC(=N)OCC(F)F, C6H9F2NO3**

Vibrational wavenumbers, cm⁻¹: 6, 40, 55, 67, 97, 150, 163, 170, 241, 275, 300, 368, 387, 468, 478, 514, 579, 640, 696, 740, 893, 923, 929, 938, 995, 1031, 1056, 1118, 1138, 1150, 1172, 1186, 1210, 1232, 1234, 1313, 1351, 1373, 1410, 1436, 1446, 1461, 1481, 1485, 1498, 1508, 1724, 1801, 3070, 3071, 3091, 3109, 3146, 3155, 3163, 3189, 3513
Zero-point energy: 4.366 eV
Entropy at 298.15 K (vibrations below 60 cm^-1 counted as 60): 474.3 J/(mol K)
Rotational constants (GHz): 2.913, 0.325, 0.314

21
COC(=O)CC(=N)OCC(F)F C6H9F2NO3
H -2.097 -2.642 2.896
F 0.740 2.095 -4.277
C 0.212 0.551 -0.337
C -1.307 -2.142 3.451
H 0.750 2.583 -1.756
C 0.688 1.137 -3.315
H 2.347 1.968 -2.287
H -0.824 -2.828 4.136
C -0.675 -0.823 1.634
N -0.853 1.152 -0.648
C 0.488 -0.445 0.755
H -1.726 -1.294 3.984
O 1.367 0.745 -1.022
H 1.287 -0.062 1.391
O -1.807 -0.417 1.553
C 1.316 1.707 -2.066
O -0.275 -1.705 2.556
H -0.342 0.820 -3.187
H 0.888 -1.356 0.307
F 1.416 0.079 -3.756
H -1.595 0.876 -0.012

**COC(=O)CC(=N)OCCO, C6H11NO4**

Vibrational wavenumbers, cm⁻¹: 17, 47, 73, 96, 119, 155, 175, 206, 262, 291, 358, 389, 393, 486, 522, 636, 664, 689, 740, 824, 919, 922, 930, 967, 990, 1039, 1062, 1102, 1137, 1158, 1186, 1209, 1226, 1242, 1262, 1319, 1368, 1395, 1409, 1446, 1453, 1483, 1489, 1498, 1506, 1508, 1509, 1714, 1798, 2996, 3064, 3066, 3070, 3080, 3123, 3136, 3154, 3188, 3510, 3612
Zero-point energy: 4.921 eV
Entropy at 298.15 K (vibrations below 60 cm^-1 counted as 60): 455.6 J/(mol K)
Rotational constants (GHz): 3.121, 0.449, 0.414

22
COC(=O)CC(=N)OCCO C6H11NO4
H -1.831 3.645 -2.020
H 1.623 -3.690 2.382
H 1.817 -0.145 -0.264
C -1.492 2.874 -1.327
O 2.125 -1.963 1.343
H 3.256 -3.012 2.638
H -2.378 1.765 -0.044
H -0.662 1.984 -3.101
C 0.891 -1.561 1.027
H -1.396 -0.532 0.840
O -0.086 -1.845 1.675
O -0.002 0.889 -1.577
C -0.280 0.111 -0.520
H 1.026 -1.464 -1.075
H -1.935 1.014 -2.316
C 2.205 -2.782 2.518
C 0.919 -0.759 -0.247
H 1.827 -2.239 3.379
N -1.389 0.152 0.089
C -1.075 1.663 -2.148
H -0.606 3.262 -0.810
O -2.556 2.633 -0.442

**COC(=O)CC(=N)OCF, C5H8FNO3**

Vibrational wavenumbers, cm⁻¹: 8, 44, 92, 116, 151, 156, 169, 228, 299, 353, 383, 489, 495, 637, 679, 756, 924, 930, 953, 995, 1044, 1062, 1135, 1163, 1171, 1186, 1210, 1231, 1235, 1269, 1369, 1424, 1446, 1467, 1485, 1498, 1509, 1545, 1720, 1800, 3069, 3070, 3083, 3110, 3153, 3154, 3188, 3514
Zero-point energy: 3.792 eV
Entropy at 298.15 K (vibrations below 60 cm^-1 counted as 60): 432.2 J/(mol K)
Rotational constants (GHz): 4.750, 0.500, 0.456

18
COC(=O)CC(=N)OCF C5H8FNO3
H 2.270 -3.125 0.589
C 0.548 -1.177 0.300
O 0.916 -1.792 1.429
C -0.474 1.019 -0.534
C 1.406 -3.129 1.248
O -0.902 2.209 -0.051
H -0.196 -0.187 -1.930
H 1.678 -3.473 2.238
H 0.912 0.765 1.056
N -0.569 0.743 -1.762
H 0.631 -3.758 0.819
H -0.680 3.328 -1.765
C -1.436 3.074 -1.026
H -0.676 0.160 1.400
C 0.077 0.218 0.615
F -1.801 4.192 -0.348
O 0.608 -1.694 -0.787
H -2.312 2.629 -1.491

**COC(=O)COC(=N)CCC#N, C7H10N2O3**

Vibrational wavenumbers, cm⁻¹: 29, 52, 71, 82, 99, 139, 170, 187, 219, 276, 325, 338, 366, 396, 485, 540, 588, 629, 690, 702, 835, 841, 861, 869, 946, 1003, 1044, 1057, 1065, 1081, 1128, 1187, 1202, 1224, 1252, 1298, 1321, 1353, 1364, 1383, 1424, 1472, 1477, 1484, 1486, 1496, 1506, 1726, 1807, 2299, 3070, 3072, 3078, 3096, 3125, 3136, 3154, 3156, 3193, 3539
Zero-point energy: 4.742 eV
Entropy at 298.15 K (vibrations below 60 cm^-1 counted as 60): 470.0 J/(mol K)
Rotational constants (GHz): 1.278, 0.807, 0.582

22
COC(=O)COC(=N)CCC#N C7H10N2O3
C 2.067 -0.581 -0.878
N 1.475 0.662 1.208
O 0.557 -1.366 0.723
N -0.044 1.759 -2.384
H 1.553 -0.876 -2.960
H -0.783 -2.116 2.017
H 0.267 -0.860 2.718
C 1.384 -0.336 0.437
C -1.366 -0.115 1.602
H 2.825 0.182 -1.041
H -2.397 1.433 -1.006
H 2.554 -1.554 -0.845
H 0.273 -1.318 -1.830
O -1.499 0.205 0.315
H -3.460 0.888 0.332
H -2.221 2.123 0.628
C -0.296 -1.161 1.838
C -2.467 1.233 0.056
C 0.434 0.717 -2.231
H 2.125 1.345 0.836
O -2.037 0.327 2.497
C 1.057 -0.591 -2.033

**COC(=O)COC(=N)CSC, C6H11NO3S**

Vibrational wavenumbers, cm⁻¹: 25, 37, 53, 102, 127, 150, 157, 170, 210, 232, 272, 321, 339, 370, 482, 563, 580, 661, 720, 730, 809, 873, 894, 912, 918, 984, 1019, 1024, 1050, 1067, 1151, 1186, 1200, 1220, 1252, 1263, 1303, 1364, 1391, 1423, 1452, 1472, 1477, 1481, 1492, 1497, 1509, 1721, 1818, 3046, 3064, 3068, 3089, 3118, 3138, 3148, 3152, 3152, 3184, 3481
Zero-point energy: 4.784 eV
Entropy at 298.15 K (vibrations below 60 cm^-1 counted as 60): 474.0 J/(mol K)
Rotational constants (GHz): 1.958, 0.477, 0.425

22
COC(=O)COC(=N)CSC C6H11NO3S
H 2.391 -0.472 -2.606
H 0.926 -0.630 3.283
S -0.256 1.465 3.194
C -1.428 -0.329 -1.369
O -1.751 -0.257 0.002
H 1.990 0.780 3.443
H 1.377 0.313 1.842
C -1.456 0.642 2.144
H -2.424 1.101 2.343
H 1.791 -0.927 -4.226
N -0.452 1.618 0.068
C -1.148 0.753 0.670
O 0.342 -0.660 -2.853
C 1.143 0.365 2.903
H -0.082 2.278 0.748
H -2.091 -1.075 -1.801
H -1.530 -0.412 2.408
C 1.678 -1.077 -3.159
H -1.571 0.627 -1.867
C 0.006 -0.776 -1.564
O 0.728 -1.204 -0.705
H 1.816 -2.122 -2.898